Bonds broken and formed, computed (isolated molecules, 298.15 K, bond dissociation enthalpies in kJ/mol, from a machine-learned potential, ±2 kJ/mol):

cyclopropylbenzene (c1ccc(C2CC2)cc1) + chlorine (ClCl) → (4-chlorophenyl)cyclopropane (Clc1ccc(C2CC2)cc1) + hydrogen chloride (Cl): ΔH -123.6 kJ/mol
  broken: C-H in cyclopropylbenzene (c1ccc(C2CC2)cc1) 473.0, Cl-Cl in chlorine (ClCl) 242.0
  formed: C-Cl in (4-chlorophenyl)cyclopropane (Clc1ccc(C2CC2)cc1) 407.5, H-Cl in hydrogen chloride (Cl) 431.1

CCc1nc(F)cs1 + hydrogen ([H][H]) → ethane (CC) + Fc1cscn1: ΔH -19.2 kJ/mol
  broken: C-C in CCc1nc(F)cs1 440.2, H-H in hydrogen ([H][H]) 435.4
  formed: C-H in ethane (CC) 422.8, C-H in Fc1cscn1 472.0